Computed effects of one substituent (gas phase, 298.15 K, ±0.5 kcal/mol)

Bond dissociation enthalpy:

| substituent | molecule | product | bond dissociation enthalpy (kcal/mol) |
| --- | --- | --- | --- |
| isopropenyl | C=C(C)Cc1cccc(CCO)c1 | C=C(C)Cc1c[c]cc(CCO)c1 + [H] | 112.5 |
| fluoro | OCCc1cccc(CF)c1 | OCCc1c[c]cc(CF)c1 + [H] | 112.7 |
| H | Cc1cccc(CCO)c1 | Cc1c[c]cc(CCO)c1 + [H] | 112.4 |
| ethynyl | C#CCc1cccc(CCO)c1 | C#CCc1c[c]cc(CCO)c1 + [H] | 112.6 |
| amino | NCc1cccc(CCO)c1 | NCc1c[c]cc(CCO)c1 + [H] | 112.3 |

| substituent | molecule | product | bond dissociation enthalpy (kcal/mol) |
| --- | --- | --- | --- |
| hydroxymethyl | O=C(CCO)OC(=O)CCF | O=[C]CCO + [O]C(=O)CCF | 91.3 |
| benzyl | O=C(CCF)OC(=O)CCc1ccccc1 | [O]C(=O)CCF + O=[C]CCc1ccccc1 | 91.1 |
| H | CC(=O)OC(=O)CCF | C[C]=O + [O]C(=O)CCF | 90.4 |
| methyl | CCC(=O)OC(=O)CCF | CC[C]=O + [O]C(=O)CCF | 91.0 |
| nitro | O=C(CCF)OC(=O)C[N+](=O)[O-] | [O]C(=O)CCF + O=[C]C[N+](=O)[O-] | 89.9 |

Deprotonation enthalpy:

| substituent | molecule | product | deprotonation enthalpy (kcal/mol) |
| --- | --- | --- | --- |
| mercapto | O=C(OCCl)C(O)S | O=C(OCCl)[C-](O)S | 350.0 |
| aminomethyl | NCC(O)C(=O)OCCl | NC[C-](O)C(=O)OCCl | 359.0 |
| isopropyl | CC(C)C(O)C(=O)OCCl | CC(C)[C-](O)C(=O)OCCl | 359.0 |
| methoxycarbonyl | COC(=O)C(O)C(=O)OCCl | COC(=O)[C-](O)C(=O)OCCl | 340.1 |
| ethynyl | C#CC(O)C(=O)OCCl | C#C[C-](O)C(=O)OCCl | 345.0 |